Distorted molecules: calculated positions (Å), relaxed positions (Å), forces (eV/Å, ±0.009) and work on the way back, half of force times distance (eV); atoms in the order of the SMILES, hydrogens last

CCO[P@](=O)(O)OP(=O)(O)O

{"atoms": ["C", "C", "O", "P", "O", "O", "O", "P", "O", "O", "O", "H", "H", "H", "H", "H", "H", "H", "H"],
 "positions": [[1.03, 0.72, 3.28], [1.11, 0.6, 1.73], [-0.26, 0.56, 1.25], [-0.51, 0.59, -0.31], [0.38, 1.49, -1.16], [-2.07, 0.96, -0.33], [-0.48, -0.88, -0.77], [-0.66, -1.14, -2.37], [-2.07, -0.54, -2.7], [-0.46, -2.68, -2.52], [0.68, -0.53, -3.02], [0.47, -0.16, 3.71], [0.65, 1.64, 3.57], [2.02, 0.66, 3.69], [1.52, -0.34, 1.42], [1.64, 1.45, 1.25], [-2.47, 0.65, -1.21], [-1.34, -3.15, -2.67], [0.8, 0.3, -2.67]],
 "relaxed_positions": [[1.03, 0.68, 3.23], [1.09, 0.58, 1.73], [-0.27, 0.59, 1.23], [-0.53, 0.63, -0.29], [0.4, 1.43, -1.1], [-2.04, 0.98, -0.36], [-0.44, -0.9, -0.77], [-0.68, -1.14, -2.35], [-1.98, -0.59, -2.73], [-0.5, -2.68, -2.54], [0.6, -0.58, -3.02], [0.47, -0.16, 3.64], [0.56, 1.61, 3.53], [2.04, 0.65, 3.63], [1.56, -0.35, 1.4], [1.62, 1.42, 1.28], [-2.41, 0.67, -1.2], [-1.34, -3.12, -2.67], [0.81, 0.3, -2.64]],
 "forces": [[0.6, -2.29, -1.27], [-0.59, 0.44, 0.95], [-0.03, 0.29, -1.06], [-0.52, 4.58, 0.28], [-1.49, -2.08, 1.65], [0.77, -0.58, -1.06], [0.75, -2.3, -1.22], [-2.66, 2.65, -0.82], [4.4, -2.01, 0.45], [-1.46, -0.45, -0.44], [-2.69, -4.97, -0.86], [0.29, 1.06, -0.5], [-0.99, 1.3, 0.41], [0.4, -0.08, 0.01], [0.66, -0.27, 0.05], [-0.29, -0.5, 0.32], [0.7, 0.36, 1.2], [1.47, 0.86, 0.26], [0.66, 3.99, 1.64]],
 "work": [[0.08], [0.0], [0.02], [0.1], [0.1], [0.02], [0.04], [0.02], [0.24], [0.03], [0.23], [0.02], [0.02], [0.0], [0.01], [0.02], [0.03], [0.01], [0.03]]}

Sum of the work: 1.01 eV. Energy above the relaxed shape: 1.01 eV

CC(=O)CCCC(F)(F)F

{"atoms": ["C", "C", "O", "C", "C", "C", "C", "F", "F", "F", "H", "H", "H", "H", "H", "H", "H", "H", "H"],
 "positions": [[1.0, -1.64, -1.95], [-0.11, -0.82, -1.35], [-0.76, -0.04, -2.01], [-0.37, -1.02, 0.13], [-1.23, 0.07, 0.76], [-0.66, 1.48, 0.69], [0.67, 1.64, 1.38], [1.01, 2.93, 1.5], [1.97, 0.86, 0.51], [0.67, 1.11, 2.62], [0.93, -2.68, -1.62], [0.98, -1.57, -3.03], [1.96, -1.25, -1.58], [-0.87, -1.99, 0.22], [0.59, -1.13, 0.64], [-1.43, -0.2, 1.79], [-2.19, 0.09, 0.24], [-1.34, 2.17, 1.18], [-0.52, 1.8, -0.34]],
 "relaxed_positions": [[1.0, -1.64, -1.95], [-0.11, -0.82, -1.35], [-0.76, -0.04, -2.01], [-0.37, -1.02, 0.13], [-1.23, 0.07, 0.76], [-0.66, 1.48, 0.69], [0.67, 1.64, 1.38], [1.01, 2.93, 1.5], [1.67, 1.04, 0.71], [0.67, 1.11, 2.62], [0.93, -2.68, -1.62], [0.98, -1.57, -3.03], [1.96, -1.25, -1.58], [-0.87, -1.99, 0.22], [0.59, -1.13, 0.64], [-1.43, -0.2, 1.79], [-2.19, 0.09, 0.24], [-1.34, 2.17, 1.18], [-0.52, 1.8, -0.34]],
 "forces": [[0.02, 0.03, 0.01], [0.08, 0.0, -0.03], [-0.03, 0.03, 0.03], [0.01, -0.05, 0.03], [0.01, -0.03, -0.01], [0.63, -0.63, -0.7], [1.69, -0.28, 0.04], [0.41, -1.47, -0.52], [-3.57, 2.14, 2.41], [0.67, 0.07, -1.42], [-0.01, -0.02, 0.0], [-0.02, 0.0, 0.01], [-0.03, 0.02, 0.02], [-0.03, 0.02, 0.0], [0.03, 0.06, -0.02], [-0.01, 0.0, 0.01], [0.0, 0.03, 0.0], [0.17, 0.09, 0.14], [-0.04, -0.01, 0.0]],
 "work": [[0.0], [0.0], [0.0], [0.0], [0.0], [0.0], [0.0], [0.0], [0.97], [0.0], [0.0], [0.0], [0.0], [0.0], [0.0], [0.0], [0.0], [0.0], [0.0]]}

Sum of the work: 0.97 eV. Energy above the relaxed shape: 1.44 eV

CC#C[C@H](O)CC(=O)C[Si](C)(C)C

{"atoms": ["C", "C", "C", "C", "O", "C", "C", "O", "C", "Si", "C", "C", "C", "H", "H", "H", "H", "H", "H", "H", "H", "H", "H", "H", "H", "H", "H", "H", "H", "H", "H"],
 "positions": [[4.83, -3.02, -0.17], [3.73, -2.09, -0.55], [2.67, -1.45, -0.83], [1.8, -0.92, -1.51], [2.11, 0.01, -2.71], [1.26, 0.17, -0.5], [-0.09, 1.04, -0.93], [-0.45, 1.0, -2.16], [-0.65, 1.95, 0.1], [-2.29, 0.9, 0.63], [-3.37, 0.79, -0.45], [-2.81, 1.83, 2.34], [-1.71, -0.52, 1.33], [4.52, -3.93, 0.43], [5.45, -3.25, -0.84], [5.49, -2.49, 0.57], [0.94, -1.39, -1.82], [1.34, 0.45, -3.22], [1.85, 1.04, -0.4], [0.89, -0.41, 0.47], [0.06, 1.96, 0.92], [-0.92, 2.66, -0.33], [-4.24, 0.1, -0.31], [-3.11, 0.29, -1.49], [-3.97, 1.47, -0.8], [-3.12, 3.02, 1.89], [-2.0, 2.16, 3.16], [-3.66, 1.46, 2.74], [-0.94, -0.58, 2.07], [-1.24, -1.39, 0.41], [-2.7, -1.32, 1.86]],
 "relaxed_positions": [[4.8, -3.02, -0.12], [3.7, -2.21, -0.63], [2.8, -1.55, -1.07], [1.68, -0.74, -1.57], [2.08, -0.08, -2.75], [1.24, 0.27, -0.5], [0.03, 1.06, -0.93], [-0.39, 1.02, -2.07], [-0.65, 1.87, 0.13], [-2.17, 0.95, 0.81], [-3.43, 0.8, -0.55], [-2.84, 1.96, 2.23], [-1.66, -0.74, 1.4], [4.43, -3.94, 0.33], [5.48, -3.3, -0.93], [5.37, -2.48, 0.63], [0.84, -1.4, -1.78], [1.29, 0.38, -3.06], [2.06, 0.97, -0.31], [1.03, -0.24, 0.44], [0.02, 2.09, 0.95], [-1.02, 2.8, -0.31], [-4.3, 0.24, -0.22], [-3.0, 0.3, -1.42], [-3.77, 1.78, -0.88], [-3.1, 2.97, 1.91], [-2.11, 2.04, 3.04], [-3.74, 1.5, 2.64], [-0.87, -0.68, 2.16], [-1.29, -1.36, 0.58], [-2.51, -1.26, 1.85]],
 "forces": [[-4.35, 2.33, 7.71], [-3.1, 0.85, -0.61], [14.32, -9.09, 5.34], [-10.09, 11.5, -6.03], [0.95, -0.48, -0.66], [-5.14, -0.46, 1.18], [1.49, -1.74, -4.09], [0.42, 0.35, 4.0], [3.13, -13.45, 5.45], [8.23, 6.13, 9.81], [-7.53, -6.67, -10.12], [3.32, 5.45, -2.96], [-0.21, -10.11, -0.24], [-0.09, 1.17, -1.17], [4.34, -2.01, -6.03], [-0.51, -0.19, -0.34], [-1.63, -1.92, -0.59], [0.93, -1.75, 2.23], [1.58, 0.06, 0.66], [1.26, 1.62, -1.49], [-0.37, 0.66, 0.17], [-4.06, 11.92, -6.06], [0.94, -0.11, 1.08], [0.52, 1.01, 2.03], [-2.53, 5.06, -1.62], [0.6, -3.17, 1.32], [-1.61, -1.27, -1.9], [-2.65, -1.19, 1.57], [0.39, 0.42, 0.5], [-1.38, 2.46, 2.51], [2.84, 2.62, -1.65]],
 "work": [[0.26], [0.02], [0.74], [1.82], [0.02], [0.03], [0.07], [0.2], [0.62], [1.53], [0.7], [0.47], [1.1], [0.06], [0.39], [0.02], [0.08], [0.22], [0.19], [0.25], [0.05], [0.98], [0.01], [0.1], [0.6], [0.1], [0.28], [0.0], [0.02], [0.28], [0.36]]}

Sum of the work: 11.56 eV. Energy above the relaxed shape: 11.32 eV

Cc1ccc(CC(=O)O/N=C\c2cccs2)cc1

{"atoms": ["C", "C", "C", "C", "C", "C", "C", "O", "O", "N", "C", "C", "C", "C", "C", "S", "C", "C", "H", "H", "H", "H", "H", "H", "H", "H", "H", "H", "H", "H", "H"],
 "positions": [[0.45, -2.07, 4.0], [-0.25, -1.19, 3.0], [-1.46, -1.58, 2.42], [-2.11, -0.77, 1.5], [-1.57, 0.47, 1.15], [-2.28, 1.35, 0.14], [-2.43, 0.63, -1.18], [-3.41, 0.1, -1.58], [-1.22, 0.65, -1.82], [-1.36, -0.04, -3.01], [-0.05, -0.09, -3.54], [1.21, 0.42, -3.04], [2.39, 0.28, -3.72], [3.5, 0.84, -3.04], [3.13, 1.41, -1.85], [1.45, 1.25, -1.55], [-0.37, 0.86, 1.73], [0.28, 0.04, 2.64], [-0.03, -3.05, 4.06], [1.49, -2.22, 3.72], [0.44, -1.62, 4.99], [-1.89, -2.54, 2.68], [-3.04, -1.09, 1.05], [-3.28, 1.6, 0.48], [-1.71, 2.27, -0.01], [-0.01, -0.6, -4.49], [2.46, -0.22, -4.68], [4.51, 0.83, -3.41], [3.76, 1.9, -1.13], [0.07, 1.82, 1.46], [1.22, 0.37, 3.08]],
 "relaxed_positions": [[0.45, -2.07, 4.0], [-0.25, -1.19, 3.0], [-1.46, -1.58, 2.42], [-2.11, -0.77, 1.5], [-1.57, 0.47, 1.15], [-2.28, 1.35, 0.14], [-2.43, 0.63, -1.18], [-3.41, 0.1, -1.58], [-1.22, 0.65, -1.82], [-1.24, -0.04, -3.05], [-0.05, -0.09, -3.54], [1.21, 0.42, -3.04], [2.39, 0.28, -3.72], [3.5, 0.84, -3.04], [3.13, 1.41, -1.85], [1.45, 1.25, -1.55], [-0.37, 0.86, 1.73], [0.28, 0.04, 2.64], [-0.03, -3.05, 4.06], [1.49, -2.22, 3.72], [0.44, -1.62, 4.99], [-1.89, -2.54, 2.68], [-3.04, -1.09, 1.05], [-3.28, 1.6, 0.48], [-1.71, 2.27, -0.01], [-0.01, -0.6, -4.49], [2.46, -0.22, -4.68], [4.51, 0.83, -3.41], [3.76, 1.9, -1.13], [0.07, 1.82, 1.46], [1.22, 0.37, 3.08]],
 "forces": [[0.01, -0.02, -0.01], [0.01, 0.03, 0.01], [-0.04, -0.03, -0.01], [0.04, 0.01, 0.01], [0.0, 0.0, 0.01], [-0.12, -0.04, 0.02], [-0.11, 0.4, 0.79], [0.06, 0.03, 0.03], [-0.96, 0.16, 0.69], [5.78, -0.42, -2.86], [-4.03, -0.08, 1.24], [-0.64, -0.09, 0.04], [0.14, -0.03, -0.11], [-0.05, -0.03, -0.01], [-0.04, 0.0, 0.01], [0.02, 0.03, 0.05], [0.0, -0.05, 0.03], [-0.01, 0.01, -0.02], [0.0, 0.0, 0.01], [0.0, 0.0, 0.0], [0.0, 0.01, 0.0], [0.01, 0.02, 0.0], [-0.01, -0.01, 0.0], [0.02, 0.01, 0.02], [0.01, 0.02, -0.01], [-0.13, 0.03, 0.08], [0.0, 0.01, 0.02], [0.02, 0.0, -0.01], [0.02, 0.01, 0.01], [0.02, 0.02, -0.01], [0.0, 0.0, 0.0]],
 "work": [[0.0], [0.0], [0.0], [0.0], [0.0], [0.0], [0.0], [0.0], [0.0], [0.4], [0.0], [0.0], [0.0], [0.0], [0.0], [0.0], [0.0], [0.0], [0.0], [0.0], [0.0], [0.0], [0.0], [0.0], [0.0], [0.0], [0.0], [0.0], [0.0], [0.0], [0.0]]}

Sum of the work: 0.40 eV. Energy above the relaxed shape: 0.46 eV